## Bonds broken and formed (calculated, isolated molecules, 298.15 K, bond dissociation enthalpies in kJ/mol, ±1.9 kJ/mol)

OC1CCCNC1 + methane (C) → CC1CNCC(O)C1 + hydrogen ([H][H]); broken C-H in OC1CCCNC1 418, C-H in methane (C) 438; formed C-C in CC1CNCC(O)C1 369, H-H in hydrogen ([H][H]) 435; ΔH 856 - 804 = 52 kJ/mol